## Conformers of CNCN (computed, gas phase, atoms numbered as in the SMILES, hydrogens last, from a machine-learned potential, ±0.1 kcal/mol)

conformer: shape, relative energy (kcal/mol)
- 1: C1-N2-C3-N4 76°; N2-C3-N4-H11 -70°, 0.00
- 2: C1-N2-C3-N4 177°; N2-C3-N4-H11 -49°, 0.07
- 3: C1-N2-C3-N4 -176°; N2-C3-N4-H11 175°, 0.29
- 4: C1-N2-C3-N4 73°; N2-C3-N4-H11 66°, 0.62
- 5: C1-N2-C3-N4 -59°; N2-C3-N4-H11 158°, 0.85